**Proton affinities of CC(=O)C1CCN(N)CC1 (calculated, isolated molecules, 298.15 K, ±2 kJ/mol)**

ion formed: atom; proton affinity (kJ/mol)
CC(=O)C1CC[NH+](N)CC1: N; 959